Conformers, calculated (isolated molecules, atoms numbered as in the SMILES, hydrogens last, ±0.4 kJ/mol)

O=C(CCCl)/N=C/Cl

conformer,shape,energy above the lowest (kJ/mol)
1,O1-C2-C3-C4 140°; C2-C3-C4-Cl5 -60°; O1-C2-N6-C7 -58°,0.0
2,O1-C2-C3-C4 27°; C2-C3-C4-Cl5 70°; O1-C2-N6-C7 -52°,1.6
3,O1-C2-C3-C4 0°; C2-C3-C4-Cl5 180°; O1-C2-N6-C7 2°,6.8
4,O1-C2-C3-C4 -101°; C2-C3-C4-Cl5 -179°; O1-C2-N6-C7 -47°,7.5

FC(F)(F)[C@H]1CNCCO1

conformer,shape,energy above the lowest (kJ/mol)
1,F1-C2-C5-C6 179°; C2 on C5 equatorial,0.0
2,F1-C2-C5-C6 -59°; C2 on C5 equatorial,3.4
3,F1-C2-C5-C6 -56°; C2 on C5 axial,7.5
4,F1-C2-C5-C6 -62°,20.8

O=C1N[C@H]([SiH3])[C@H]1C1CCC1

conformer,shape,energy above the lowest (kJ/mol)
1,C4-C6-C7-C8 161°,0.0
2,C4-C6-C7-C8 47°,2.5
3,C4-C6-C7-C8 177°,2.9
4,C4-C6-C7-C8 161°,3.4
5,C4-C6-C7-C8 -82°,4.2